# Bond dissociation enthalpies of CC(=[N+]=[N-])C1CO1, calculated (gas phase, 298.15 K, some bonds left out, ±0.4 kcal/mol)

bond,radicals formed,bond dissociation enthalpy (kcal/mol)
C-H,[CH2]C(=[N+]=[N-])C1CO1 + [H],74.8
C-H,CC(=[N+]=[N-])[C]1CO1 + [H],80.2
C-C,[CH3] + [N-]=[N+]=[C]C1CO1,86.8
C-H,CC(=[N+]=[N-])C1[CH]O1 + [H],102.4